## Isomers, calculated (isolated molecules, 298.15 K)

### C14H21N5O2 (±1.3 kJ/mol)

isomer	ΔH relative to the lowest isomer listed (kJ/mol)
CCN([C@H]1Cc2nnccc2[C@H](C#N)N1)[C@@H](CCO)OC	0
CCN([C@H]1Cc2nnccc2[C@@H](C#N)N1)[C@H](CCO)OC	12
CCN([C@H]1Cc2nnccc2[C@@H](C#N)N1)[C@@H](CCO)OC	14
CCN([C@H]1Cc2nnccc2[C@H](C#N)N1)[C@H](CCO)OC	17

### C10H12N2O2 (±1 kJ/mol)

isomer	ΔH relative to the lowest isomer listed (kJ/mol)
N#C[C@H](O)[C@H](O)Cc1ccc(N)cc1	0
N#C[C@H](O)[C@@H](O)Cc1ccc(N)cc1	2

### C7H9NO2 (±1.9 kJ/mol)

isomer	ΔH relative to the lowest isomer listed (kJ/mol)
O=C(O)CC1C=CNC=C1	0
CC(=O)N/C=C/C=C/C=O	35
C#CCOC(=O)/C=C/CN	206
CC#C[C@H]1CC[C@@H]1[N+](=O)[O-]	446

### C9H10F2O (±2 kJ/mol)

isomer	ΔH relative to the lowest isomer listed (kJ/mol)
Cc1ccc(C(F)(F)CO)cc1	0
OC[C@H](c1ccccc1)C(F)F	19
OCCc1ccc(C(F)F)cc1	20
OCCc1ccccc1C(F)F	23
COCc1cccc(C(F)F)c1	68
COCc1ccc(C(F)F)cc1	68
C#CC[C@H]1CC[C@H](C(F)F)C1=O	165
C=C/C=C(\C(=O)C(=C)C)C(F)F	169
C=C/C=C(/C(=O)C1CC1)C(F)F	196